## Conformers (calculated, gas phase, atoms numbered as in the SMILES, hydrogens last, ±0.004 eV)

### C#CN(C(=O)Nc1ccccc1)c1ccoc1

conformer	shape	ΔE (eV)
1	C2-N3-C4-O5 180°; N3-C4-N6-C7 180°; C4-N6-C7-C8 0°; C2-N3-C13-C14 0°	0.000
2	C2-N3-C4-O5 180°; N3-C4-N6-C7 -180°; C4-N6-C7-C8 0°; C2-N3-C13-C14 180°	0.054
3	C2-N3-C4-O5 -4°; N3-C4-N6-C7 179°; C4-N6-C7-C8 -179°; C2-N3-C13-C14 -86°	0.195
4	C2-N3-C4-O5 -4°; N3-C4-N6-C7 178°; C4-N6-C7-C8 5°; C2-N3-C13-C14 -81°	0.195
5	C2-N3-C4-O5 157°; N3-C4-N6-C7 -42°; C4-N6-C7-C8 155°; C2-N3-C13-C14 19°	0.246

### C=CCC#CCC(=O)O

conformer	shape	ΔE (eV)
1	C1-C2-C3-C4 0°; C5-C6-C7-O8 -1°; C6-C7-O9-H17 180°	0.000
2	C1-C2-C3-C4 0°; C5-C6-C7-O8 -130°; C6-C7-O9-H17 179°	0.034
3	C1-C2-C3-C4 0°; C5-C6-C7-O8 -1°; C6-C7-O9-H17 -180°	0.039
4	C1-C2-C3-C4 -1°; C5-C6-C7-O8 -117°; C6-C7-O9-H17 -179°	0.051
5	C1-C2-C3-C4 -123°; C5-C6-C7-O8 -1°; C6-C7-O9-H17 -180°	0.061

### CS(=O)(=O)[C@]1(C(F)(F)F)NC[C@](O)([N+](=O)[O-])[C@]1(F)Cl

conformer	shape	ΔE (eV)
1	C1-S2-C5-C6 65°; S2-C5-C6-F7 -54°; C11-C12-O13-H26 173°; C11-C12-N14-O15 164°	0.000
2	C1-S2-C5-C6 44°; S2-C5-C6-F7 49°; C11-C12-O13-H26 -168°; C11-C12-N14-O15 -28°; hydrogen bond N10-H···O4 2.19 Å	0.027
3	C1-S2-C5-C6 -36°; S2-C5-C6-F7 76°; C11-C12-O13-H26 -170°; C11-C12-N14-O15 -8°; hydrogen bond N10-H···O4 2.20 Å	0.033

### CS(=O)(=O)[C@]1(C(F)(F)F)NC[C@@](O)([N+](=O)[O-])[C@]1(F)Cl

conformer	shape	ΔE (eV)
1	C1-S2-C5-C6 -40°; S2-C5-C6-F7 -43°; C11-C12-O13-H26 170°; C11-C12-N14-O15 -161°	0.000
2	C1-S2-C5-C6 79°; S2-C5-C6-F7 -43°; C11-C12-O13-H26 -63°; C11-C12-N14-O15 20°; hydrogen bond O13-H···O4 1.92 Å	0.017
3	C1-S2-C5-C6 -36°; S2-C5-C6-F7 -43°; C11-C12-O13-H26 -153°; C11-C12-N14-O15 14°; hydrogen bond N10-H···O4 2.19 Å	0.054
4	C1-S2-C5-C6 65°; S2-C5-C6-F7 -50°; C11-C12-O13-H26 -162°; C11-C12-N14-O15 17°	0.072

### CS(=O)(=O)[C@]1(C(F)(F)F)NC[C@@](O)([N+](=O)[O-])[C@@]1(F)Cl

conformer	shape	ΔE (eV)
1	C1-S2-C5-C6 -43°; S2-C5-C6-F7 -163°; C11-C12-O13-H26 -62°; C11-C12-N14-O15 20°; hydrogen bond O13-H···O4 1.84 Å	0.000
2	C1-S2-C5-C6 62°; S2-C5-C6-F7 64°; C11-C12-O13-H26 160°; C11-C12-N14-O15 37°	0.011
3	C1-S2-C5-C6 -44°; S2-C5-C6-F7 75°; C11-C12-O13-H26 166°; C11-C12-N14-O15 -154°	0.021
4	C1-S2-C5-C6 -36°; S2-C5-C6-F7 75°; C11-C12-O13-H26 -139°; C11-C12-N14-O15 -179°; hydrogen bond N10-H···O3 2.19 Å; hydrogen bond O13-H···O4 2.10 Å	0.044
5	C1-S2-C5-C6 159°; S2-C5-C6-F7 -79°; C11-C12-O13-H26 172°; C11-C12-N14-O15 -167°	0.085

### OC=C=Cc1ccncc1

conformer	shape	ΔE (eV)
1	H11-O1-C2-C3 0°; C3-C4-C5-C6 -2°	0.000
2	H11-O1-C2-C3 178°; C3-C4-C5-C6 1°	0.090